# Computed enthalpies of homolysis (isolated molecules, 298.15 K, some bonds left out, ±0.02 eV)

## [N-]=[N+]=NC(=O)CBr

bond: radicals formed, enthalpy of homolysis (eV)
C-N: [N]=[N+]=[N-] + O=[C]CBr, 3.286
C-C: [N-]=[N+]=N[C]=O + [CH2]Br, 3.699
C-Br: [CH2]C(=O)N=[N+]=[N-] + bromine atom ([Br]), 2.671
C-H: [N-]=[N+]=NC(=O)[CH]Br + hydrogen atom ([H]), 3.990

## [N-]=[N+]=NCC(=O)OCO

C-N: [N]=[N+]=[N-] + [CH2]C(=O)OCO, 2.846
C-C: [CH2]N=[N+]=[N-] + O=[C]OCO, 3.619
C-O: [N-]=[N+]=NC[C]=O + [O]CO, 4.276
C-O: [CH2]OC(=O)CN=[N+]=[N-] + hydroxyl radical ([OH]), 4.377
C-H: [N-]=[N+]=N[CH]C(=O)OCO + hydrogen atom ([H]), 3.593
C-H: [N-]=[N+]=NCC(=O)O[CH]O + hydrogen atom ([H]), 4.274
O-H: [N-]=[N+]=NCC(=O)OC[O] + hydrogen atom ([H]), 4.663

## N#CCC1CC(=O)N1

C-C: [C]#N + [CH2]C1CC(=O)N1, 5.184
C-C: [CH2]C#N + O=C1C[CH]N1, 3.555
C-H: N#C[CH]C1CC(=O)N1 + hydrogen atom ([H]), 4.058
C-H: N#CC[C]1CC(=O)N1 + hydrogen atom ([H]), 4.256
C-H: N#CCC1[CH]C(=O)N1 + hydrogen atom ([H]), 4.405
N-H: N#CCC1CC(=O)[N]1 + hydrogen atom ([H]), 4.759

## CC1CCC(F)C1

C-C: methyl radical ([CH3]) + FC1C[CH]CC1, 3.762
C-F: CC1C[CH]CC1 + fluorine atom ([F]), 4.894
C-H: [CH2]C1CCC(F)C1 + hydrogen atom ([H]), 4.400
C-H: C[C]1CCC(F)C1 + hydrogen atom ([H]), 4.122
C-H: CC1[CH]CC(F)C1 + hydrogen atom ([H]), 4.242
C-H: CC1C[CH]C(F)C1 + hydrogen atom ([H]), 4.228
C-H: CC1CC[C](F)C1 + hydrogen atom ([H]), 4.269
C-H: CC1[CH]C(F)CC1 + hydrogen atom ([H]), 4.247